Calculated bond lengths and angles (isolated molecules, atoms numbered as in the SMILES, hydrogens last)

CC(=O)CC[C@H](N)C(C)=O:

bond	length (Å)
C1-C2	1.506
C2=O3	1.213
C2-C4	1.513
C4-C5	1.516
C5-C6	1.534
C6-N7	1.454
C6-C8	1.524
C8-C9	1.505
C8=O10	1.212

angle	value (degrees)
C1-C2-O3	121.7
C1-C2-C4	116.3
O3-C2-C4	122.0
C2-C4-C5	113.1
C4-C5-C6	111.8
C5-C6-N7	109.3
C5-C6-C8	107.7
N7-C6-C8	113.9
C6-C8-C9	116.6
C6-C8-O10	120.8
C9-C8-O10	122.5

Cc1ccc(-c2cccc(OP(=O)(O)O)c2)cc1:

bond	length (Å)
C1-C2	1.502
C2:C3	1.395
C3:C4	1.388
C4:C5	1.397
C5-C6	1.478
C6:C7	1.397
C7:C8	1.389
C8:C9	1.390
C9:C10	1.385
C10-O11	1.396
O11-P12	1.577
P12=O13	1.456
P12-O14	1.574
P12-O15	1.577
C10:C16	1.385
C5:C17	1.396
C17:C18	1.389
C18:C2	1.393
C16:C6	1.397

angle	value (degrees)
C1-C2-C3	120.8
C1-C2-C18	121.2
C3-C2-C18	118.0
C2-C3-C4	121.1
C3-C4-C5	120.8
C4-C5-C6	121.0
C4-C5-C17	118.2
C6-C5-C17	120.8
C5-C6-C7	121.1
C5-C6-C16	120.1
C7-C6-C16	118.8
C6-C7-C8	120.7
C7-C8-C9	120.6
C8-C9-C10	118.2

O=C(Nc1cc[nH]c1)[C@H]1SC[C@H]2CCC[C@H]21:

bond	length (Å)
O1=C2	1.222
C2-N3	1.350
N3-C4	1.399
C4:C5	1.422
C5:C6	1.373
C6:N7	1.364
N7:C8	1.373
C2-C9	1.523
C9-S10	1.831
S10-C11	1.819
C11-C12	1.529
C12-C13	1.532
C13-C14	1.551
C14-C15	1.539
C15-C16	1.532
C8:C4	1.376
C16-C9	1.533
C16-C12	1.529

angle	value (degrees)
O1-C2-N3	124.0
O1-C2-C9	119.1
N3-C2-C9	116.8
C2-N3-C4	125.1
N3-C4-C5	123.8
N3-C4-C8	128.0
C5-C4-C8	108.2
C4-C5-C6	106.8
C5-C6-N7	107.9
C6-N7-C8	110.5
N7-C8-C4	106.6
C2-C9-S10	116.5
C2-C9-C16	110.5
S10-C9-C16	106.3